## Calculated reaction enthalpies from bond strengths (gas phase, 298.15 K, bond dissociation enthalpies in kJ/mol, from a machine-learned potential, ±2 kJ/mol)

N#Cc1cccc2cc(N)[nH]c12 + chlorine (ClCl) -> N#Cc1cccc2cc(Cl)[nH]c12 + NCl; broken C-N in N#Cc1cccc2cc(N)[nH]c12 463.8, Cl-Cl in chlorine (ClCl) 242.0; formed C-Cl in N#Cc1cccc2cc(Cl)[nH]c12 424.1, N-Cl in NCl 256.4; ΔH 705.8 - 680.5 = 25.3 kJ/mol